Computed isomers of C6H13N (gas phase, 298.15 K, from a machine-learned potential, ±0.007 eV)

isomer	ΔH relative to the lowest isomer listed (eV)
C[C@H]1CC[C@@H]1CN	0.000
C[C@H]1CC[C@H]1CN	0.056